Enthalpies of homolysis (computed, gas phase, 298.15 K, some bonds left out, from a machine-learned potential, ±0.5 kcal/mol):

CCC1(Br)CCCCC1

{"bond": "C-C", "radicals_formed": "[CH3] + [CH2]C1(Br)CCCCC1", "enthalpy_of_homolysis_kcal_per_mol": 87.4}
{"bond": "C-C", "radicals_formed": "[CH2]C + Br[C]1CCCCC1", "enthalpy_of_homolysis_kcal_per_mol": 87.7}
{"bond": "C-Br", "radicals_formed": "CC[C]1CCCCC1 + [Br]", "enthalpy_of_homolysis_kcal_per_mol": 72.1}
{"bond": "C-H", "radicals_formed": "[CH2]CC1(Br)CCCCC1 + [H]", "enthalpy_of_homolysis_kcal_per_mol": 101.3}
{"bond": "C-H", "radicals_formed": "C[CH]C1(Br)CCCCC1 + [H]", "enthalpy_of_homolysis_kcal_per_mol": 95.8}
{"bond": "C-H", "radicals_formed": "CCC1(Br)C[CH]CCC1 + [H]", "enthalpy_of_homolysis_kcal_per_mol": 99.4}
{"bond": "C-H", "radicals_formed": "CCC1(Br)CC[CH]CC1 + [H]", "enthalpy_of_homolysis_kcal_per_mol": 99.0}

CN(C)c1cc(Cl)on1

{"bond": "C-N", "radicals_formed": "[CH3] + C[N]c1cc(Cl)on1", "enthalpy_of_homolysis_kcal_per_mol": 75.8}
{"bond": "C-N", "radicals_formed": "C[N]C + Clc1c[c]no1", "enthalpy_of_homolysis_kcal_per_mol": 103.1}
{"bond": "C-Cl", "radicals_formed": "CN(C)c1c[c]on1 + [Cl]", "enthalpy_of_homolysis_kcal_per_mol": 99.2}
{"bond": "C-H", "radicals_formed": "[CH2]N(C)c1cc(Cl)on1 + [H]", "enthalpy_of_homolysis_kcal_per_mol": 92.2}
{"bond": "C-H", "radicals_formed": "CN(C)c1[c]c(Cl)on1 + [H]", "enthalpy_of_homolysis_kcal_per_mol": 121.3}

C#Cc1cccc(C(=O)OC)c1CN

{"bond": "C-C", "radicals_formed": "[C]#C + COC(=O)c1ccc[c]c1CN", "enthalpy_of_homolysis_kcal_per_mol": 139.4}
{"bond": "C-C", "radicals_formed": "C#Cc1ccc[c]c1CN + CO[C]=O", "enthalpy_of_homolysis_kcal_per_mol": 105.4}
{"bond": "C-O", "radicals_formed": "C#Cc1cccc([C]=O)c1CN + C[O]", "enthalpy_of_homolysis_kcal_per_mol": 99.4}
{"bond": "C-O", "radicals_formed": "C#Cc1cccc(C([O])=O)c1CN + [CH3]", "enthalpy_of_homolysis_kcal_per_mol": 87.5}
{"bond": "C-C", "radicals_formed": "C#Cc1[c]c(C(=O)OC)ccc1 + [CH2]N", "enthalpy_of_homolysis_kcal_per_mol": 96.7}
{"bond": "C-N", "radicals_formed": "C#Cc1cccc(C(=O)OC)c1[CH2] + [NH2]", "enthalpy_of_homolysis_kcal_per_mol": 73.9}
{"bond": "C-H", "radicals_formed": "[C]#Cc1cccc(C(=O)OC)c1CN + [H]", "enthalpy_of_homolysis_kcal_per_mol": 130.9}
{"bond": "C-H", "radicals_formed": "C#Cc1[c]ccc(C(=O)OC)c1CN + [H]", "enthalpy_of_homolysis_kcal_per_mol": 113.7}
{"bond": "C-H", "radicals_formed": "C#Cc1c[c]cc(C(=O)OC)c1CN + [H]", "enthalpy_of_homolysis_kcal_per_mol": 113.3}
{"bond": "C-H", "radicals_formed": "C#Cc1cc[c]c(C(=O)OC)c1CN + [H]", "enthalpy_of_homolysis_kcal_per_mol": 113.3}
{"bond": "C-H", "radicals_formed": "C#Cc1cccc(C(=O)O[CH2])c1CN + [H]", "enthalpy_of_homolysis_kcal_per_mol": 99.3}
{"bond": "C-H", "radicals_formed": "C#Cc1cccc(C(=O)OC)c1[CH]N + [H]", "enthalpy_of_homolysis_kcal_per_mol": 78.8}
{"bond": "N-H", "radicals_formed": "C#Cc1cccc(C(=O)OC)c1C[NH] + [H]", "enthalpy_of_homolysis_kcal_per_mol": 101.6}

CN(C)C(N)C(=O)OCC(N)=O

{"bond": "C-N", "radicals_formed": "[CH3] + C[N]C(N)C(=O)OCC(N)=O", "enthalpy_of_homolysis_kcal_per_mol": 78.4}
{"bond": "C-N", "radicals_formed": "C[N]C + N[CH]C(=O)OCC(N)=O", "enthalpy_of_homolysis_kcal_per_mol": 61.0}
{"bond": "C-N", "radicals_formed": "CN(C)[CH]C(=O)OCC(N)=O + [NH2]", "enthalpy_of_homolysis_kcal_per_mol": 69.2}
{"bond": "C-C", "radicals_formed": "CN(C)[CH]N + NC(=O)CO[C]=O", "enthalpy_of_homolysis_kcal_per_mol": 85.2}
{"bond": "C-O", "radicals_formed": "CN(C)C(N)[C]=O + NC(=O)C[O]", "enthalpy_of_homolysis_kcal_per_mol": 97.2}
{"bond": "C-C", "radicals_formed": "[CH2]OC(=O)C(N)N(C)C + N[C]=O", "enthalpy_of_homolysis_kcal_per_mol": 85.8}
{"bond": "C-N", "radicals_formed": "CN(C)C(N)C(=O)OC[C]=O + [NH2]", "enthalpy_of_homolysis_kcal_per_mol": 99.3}
{"bond": "C-H", "radicals_formed": "[CH2]N(C)C(N)C(=O)OCC(N)=O + [H]", "enthalpy_of_homolysis_kcal_per_mol": 91.2}
{"bond": "C-H", "radicals_formed": "CN(C)[C](N)C(=O)OCC(N)=O + [H]", "enthalpy_of_homolysis_kcal_per_mol": 78.9}
{"bond": "N-H", "radicals_formed": "CN(C)C([NH])C(=O)OCC(N)=O + [H]", "enthalpy_of_homolysis_kcal_per_mol": 101.4}
{"bond": "C-H", "radicals_formed": "CN(C)C(N)C(=O)O[CH]C(N)=O + [H]", "enthalpy_of_homolysis_kcal_per_mol": 92.9}
{"bond": "N-H", "radicals_formed": "CN(C)C(N)C(=O)OCC([NH])=O + [H]", "enthalpy_of_homolysis_kcal_per_mol": 113.7}

N#CCC(CN)C(=O)O

{"bond": "C-C", "radicals_formed": "[C]#N + [CH2]C(CN)C(=O)O", "enthalpy_of_homolysis_kcal_per_mol": 120.3}
{"bond": "C-C", "radicals_formed": "[CH2]C#N + NC[CH]C(=O)O", "enthalpy_of_homolysis_kcal_per_mol": 77.0}
{"bond": "C-C", "radicals_formed": "N#CC[CH]C(=O)O + [CH2]N", "enthalpy_of_homolysis_kcal_per_mol": 79.0}
{"bond": "C-N", "radicals_formed": "[CH2]C(CC#N)C(=O)O + [NH2]", "enthalpy_of_homolysis_kcal_per_mol": 87.6}
{"bond": "C-C", "radicals_formed": "N#CC[CH]CN + O=[C]O", "enthalpy_of_homolysis_kcal_per_mol": 92.6}
{"bond": "C-O", "radicals_formed": "N#CCC([C]=O)CN + [OH]", "enthalpy_of_homolysis_kcal_per_mol": 109.4}
{"bond": "C-H", "radicals_formed": "N#C[CH]C(CN)C(=O)O + [H]", "enthalpy_of_homolysis_kcal_per_mol": 92.6}
{"bond": "C-H", "radicals_formed": "N#CC[C](CN)C(=O)O + [H]", "enthalpy_of_homolysis_kcal_per_mol": 93.3}
{"bond": "C-H", "radicals_formed": "N#CCC([CH]N)C(=O)O + [H]", "enthalpy_of_homolysis_kcal_per_mol": 93.1}
{"bond": "N-H", "radicals_formed": "N#CCC(C[NH])C(=O)O + [H]", "enthalpy_of_homolysis_kcal_per_mol": 101.4}
{"bond": "O-H", "radicals_formed": "N#CCC(CN)C([O])=O + [H]", "enthalpy_of_homolysis_kcal_per_mol": 110.1}

CN(C)c1nc(N)cc([N+](=O)[O-])n1

{"bond": "C-N", "radicals_formed": "[CH3] + C[N]c1nc(N)cc([N+](=O)[O-])n1", "enthalpy_of_homolysis_kcal_per_mol": 85.2}
{"bond": "C-N", "radicals_formed": "C[N]C + Nc1cc([N+](=O)[O-])n[c]n1", "enthalpy_of_homolysis_kcal_per_mol": 105.7}
{"bond": "C-N", "radicals_formed": "CN(C)c1n[c]cc([N+](=O)[O-])n1 + [NH2]", "enthalpy_of_homolysis_kcal_per_mol": 108.6}
{"bond": "C-H", "radicals_formed": "[CH2]N(C)c1nc(N)cc([N+](=O)[O-])n1 + [H]", "enthalpy_of_homolysis_kcal_per_mol": 91.4}
{"bond": "N-H", "radicals_formed": "CN(C)c1nc([NH])cc([N+](=O)[O-])n1 + [H]", "enthalpy_of_homolysis_kcal_per_mol": 102.5}
{"bond": "C-H", "radicals_formed": "CN(C)c1nc(N)[c]c([N+](=O)[O-])n1 + [H]", "enthalpy_of_homolysis_kcal_per_mol": 117.7}
{"bond": "C-N", "radicals_formed": "CN(C)c1n[c]cc(N)n1 + O=[N+][O-]", "enthalpy_of_homolysis_kcal_per_mol": 66.6}

C=Cc1cccc2c(CNc3ncon3)cccc12

{"bond": "C-C", "radicals_formed": "[CH]=C + [c]1cccc2c(CNc3ncon3)cccc12", "enthalpy_of_homolysis_kcal_per_mol": 114.7}
{"bond": "C-C", "radicals_formed": "C=Cc1cccc2[c]cccc12 + [CH2]Nc1ncon1", "enthalpy_of_homolysis_kcal_per_mol": 95.8}
{"bond": "C-N", "radicals_formed": "[CH2]c1cccc2c(C=C)cccc12 + [NH]c1ncon1", "enthalpy_of_homolysis_kcal_per_mol": 68.7}
{"bond": "C-N", "radicals_formed": "C=Cc1cccc2c(C[NH])cccc12 + [c]1ncon1", "enthalpy_of_homolysis_kcal_per_mol": 113.2}
{"bond": "C-H", "radicals_formed": "[CH]=Cc1cccc2c(CNc3ncon3)cccc12 + [H]", "enthalpy_of_homolysis_kcal_per_mol": 112.0}
{"bond": "C-H", "radicals_formed": "C=[C]c1cccc2c(CNc3ncon3)cccc12 + [H]", "enthalpy_of_homolysis_kcal_per_mol": 99.4}
{"bond": "C-H", "radicals_formed": "C=Cc1[c]ccc2c(CNc3ncon3)cccc12 + [H]", "enthalpy_of_homolysis_kcal_per_mol": 112.8}
{"bond": "C-H", "radicals_formed": "C=Cc1c[c]cc2c(CNc3ncon3)cccc12 + [H]", "enthalpy_of_homolysis_kcal_per_mol": 112.7}
{"bond": "C-H", "radicals_formed": "C=Cc1cc[c]c2c(CNc3ncon3)cccc12 + [H]", "enthalpy_of_homolysis_kcal_per_mol": 111.4}
{"bond": "C-H", "radicals_formed": "C=Cc1cccc2c([CH]Nc3ncon3)cccc12 + [H]", "enthalpy_of_homolysis_kcal_per_mol": 81.6}
{"bond": "N-H", "radicals_formed": "C=Cc1cccc2c(C[N]c3ncon3)cccc12 + [H]", "enthalpy_of_homolysis_kcal_per_mol": 96.1}
{"bond": "C-H", "radicals_formed": "C=Cc1cccc2c(CNc3n[c]on3)cccc12 + [H]", "enthalpy_of_homolysis_kcal_per_mol": 118.3}
{"bond": "C-H", "radicals_formed": "C=Cc1cccc2c(CNc3ncon3)[c]ccc12 + [H]", "enthalpy_of_homolysis_kcal_per_mol": 112.9}
{"bond": "C-H", "radicals_formed": "C=Cc1cccc2c(CNc3ncon3)c[c]cc12 + [H]", "enthalpy_of_homolysis_kcal_per_mol": 113.0}
{"bond": "C-H", "radicals_formed": "C=Cc1cccc2c(CNc3ncon3)cc[c]c12 + [H]", "enthalpy_of_homolysis_kcal_per_mol": 111.7}

FC(F)C1CCNCC1

{"bond": "C-F", "radicals_formed": "[F] + F[CH]C1CCNCC1", "enthalpy_of_homolysis_kcal_per_mol": 122.0}
{"bond": "C-C", "radicals_formed": "F[CH]F + [CH]1CCNCC1", "enthalpy_of_homolysis_kcal_per_mol": 95.7}
{"bond": "C-H", "radicals_formed": "F[C](F)C1CCNCC1 + [H]", "enthalpy_of_homolysis_kcal_per_mol": 101.5}
{"bond": "C-H", "radicals_formed": "FC(F)[C]1CCNCC1 + [H]", "enthalpy_of_homolysis_kcal_per_mol": 99.1}
{"bond": "C-H", "radicals_formed": "FC(F)C1[CH]CNCC1 + [H]", "enthalpy_of_homolysis_kcal_per_mol": 100.9}
{"bond": "C-H", "radicals_formed": "FC(F)C1C[CH]NCC1 + [H]", "enthalpy_of_homolysis_kcal_per_mol": 92.0}
{"bond": "N-H", "radicals_formed": "FC(F)C1CC[N]CC1 + [H]", "enthalpy_of_homolysis_kcal_per_mol": 95.8}